## Bond dissociation enthalpy by substituent (calculated, isolated molecules, 298.15 K, machine-learned potential, ±0.02 eV)

| substituent | molecule | product | bond dissociation enthalpy (eV) |
| --- | --- | --- | --- |
| formyl | O=Cc1cccc(C(=O)CCO)c1 | O=Cc1cc[c]c(C(=O)CCO)c1 + [H] | 4.869 |
| ethynyl | C#Cc1cccc(C(=O)CCO)c1 | C#Cc1cc[c]c(C(=O)CCO)c1 + [H] | 4.877 |
| cyano | N#Cc1cccc(C(=O)CCO)c1 | N#Cc1cc[c]c(C(=O)CCO)c1 + [H] | 4.884 |
| acetamido | CC(=O)Nc1cccc(C(=O)CCO)c1 | CC(=O)Nc1cc[c]c(C(=O)CCO)c1 + [H] | 4.889 |
| methoxy | COc1cccc(C(=O)CCO)c1 | COc1cc[c]c(C(=O)CCO)c1 + [H] | 4.897 |